Heats of reaction (calculated, gas phase, 298.15 K, machine-learned potential, ±3 kJ/mol)

| reaction | type | ΔH (kJ/mol) | Gibbs energy of reaction (kJ/mol) |
| --- | --- | --- | --- |
| COP(=O)(OC)OCCSC + methane, C ⇌ CCOP(=O)(OC)OC + dimethyl sulfide, CSC | exchange of groups with methane | 13 | 3 |
| COP(=O)(OC)OCCSC + chlorine, ClCl ⇌ COP(=O)(OC)OC(Cl)CSC + hydrogen chloride, Cl | chlorination of a saturated carbon | -131 | -126 |
| COP(=O)(OC)OCCSC + chlorine, ClCl ⇌ COP(=O)(OC)OCC(Cl)SC + hydrogen chloride, Cl | chlorination of a saturated carbon | -120 | -115 |
| COP(=O)(OC)OCCSC + water, O ⇌ methanol, CO + COP(=O)(O)OCCSC | hydrolysis of the phosphate | -1 | 1 |
| CC(C)(C)COC(=O)COP(=O)(O)O + methane, C ⇌ ethane, CC + CC(C)COC(=O)COP(=O)(O)O | exchange of groups with methane | 20 | 14 |
| CC(C)(C)COC(=O)COP(=O)(O)O + water, O ⇌ CC(C)(C)COC(=O)CO + phosphoric acid, O=P(O)(O)O | hydrolysis of the phosphate | 14 | 0 |
| CC(C)(C)COC(=O)COP(=O)(O)O + water, O ⇌ CC(C)(C)CO + O=C(O)COP(=O)(O)O | hydrolysis of the C(=O)-O bond | 23 | 13 |
| CC(C)(C)COC(=O)COP(=O)(O)O + chlorine, ClCl ⇌ CC(C)(C)COC(=O)C(Cl)OP(=O)(O)O + hydrogen chloride, Cl | chlorination of a saturated carbon | -106 | -104 |